# Enthalpies of isomers (calculated, isolated molecules, 298.15 K)

## C12H17O4P (±3 kJ/mol)

| isomer | ΔH relative to the lowest isomer listed (kJ/mol) |
| --- | --- |
| COc1ccc(COC(=O)OCP(C)C)cc1 | 441.7 |
| COP(=O)(CC(=O)CCc1ccccc1)OC | 188.9 |
| O=P(O)(O)O[C@@H]1CCC[C@H]1Cc1ccccc1 | 10.8 |
| O=P(O)(O)O[C@@H]1CCC[C@@H](c2ccccc2)C1 | 0.0 |

## C14H27NOS (±1.1 kJ/mol)

| isomer | ΔH relative to the lowest isomer listed (kJ/mol) |
| --- | --- |
| CSCC(C)(C)[C@@]12NCCC[C@H]1CCO[C@@H]2C | 36.3 |
| CSCC(C)(C)[C@@]12NCCC[C@H]1CCO[C@H]2C | 13.0 |
| CSCC(C)(C)[C@@]12NCCC[C@@H]1CCO[C@@H]2C | 4.1 |
| CSCC(C)(C)[C@@]12NCCC[C@@H]1CCO[C@H]2C | 0.0 |

## C9H12O3 (±0.9 kJ/mol)

| isomer | ΔH relative to the lowest isomer listed (kJ/mol) |
| --- | --- |
| C=C(C)/C=C\C(=O)CCC(=O)O | 27.3 |
| C=C(C)/C=C/C(=O)CCC(=O)O | 0.0 |